**Computed geometry and vibrations (isolated molecules, Å, at the energy minimum)**

N[C@@H]1CC[C@H]([N+](=O)[O-])C1, C5H10N2O2

19
N[C@@H]1CC[C@H]([N+](=O)[O-])C1 C5H10N2O2
N -1.4567 -0.9493 -0.4155
C -1.1925 0.4621 -0.1485
C -0.2346 0.9816 -1.2165
C 1.1210 0.3553 -0.8448
C 1.0242 0.0462 0.6579
N 1.1920 -1.4378 0.9380
O 0.6201 -1.9016 1.9114
O 1.9559 -2.0604 0.2212
C -0.3404 0.5544 1.1112
H -1.9738 -1.3747 0.3425
H -2.0017 -1.0615 -1.2594
H -2.0950 1.0759 -0.0718
H -0.5510 0.7128 -2.2235
H -0.1893 2.0700 -1.1599
H 1.2983 -0.5672 -1.3872
H 1.9534 1.0231 -1.0532
H 1.8402 0.4773 1.2343
H -0.2409 1.5995 1.4068
H -0.7292 -0.0058 1.9569

Harmonic vibrations (cm^-1): 48, 72, 163, 282, 303, 328, 392, 412, 508, 537, 686, 690, 774, 817, 853, 865, 892, 930, 957, 992, 1013, 1042, 1048, 1127, 1176, 1193, 1224, 1247, 1282, 1319, 1334, 1354, 1363, 1390, 1396, 1411, 1481, 1492, 1509, 1605, 1659, 3014, 3055, 3069, 3092, 3104, 3107, 3142, 3158, 3507, 3596
Zero-point energy: 4.402 eV
Entropy at 298.15 K (vibrations below 60 cm^-1 counted as 60): 376.9 J/(mol K)
Rotational constants (GHz): 2.672, 1.429, 1.255

CC(=O)N/C=C/C=C=O, C6H7NO2

16
CC(=O)N/C=C/C=C=O C6H7NO2
C 2.3197 -2.2253 0.0155
C 0.9240 -1.7496 0.3273
O 0.0862 -2.4664 0.8374
N 0.6587 -0.4528 -0.0290
C -0.5947 0.1287 0.1579
C -0.8836 1.3889 -0.1878
C -2.1997 1.9754 0.0175
C -2.4907 3.2164 -0.3226
O -2.7473 4.3101 -0.6217
H 2.6793 -2.8170 0.8521
H 2.2778 -2.8725 -0.8591
H 3.0135 -1.4109 -0.1819
H 1.3941 0.0929 -0.4403
H -1.3114 -0.5400 0.6105
H -0.1228 2.0144 -0.6395
H -3.0032 1.4077 0.4637

Harmonic vibrations (cm^-1): 35, 50, 80, 106, 138, 177, 310, 315, 368, 483, 491, 501, 594, 612, 626, 672, 823, 959, 964, 1006, 1057, 1092, 1156, 1198, 1248, 1294, 1317, 1402, 1416, 1478, 1497, 1544, 1724, 1761, 2180, 3056, 3134, 3158, 3161, 3204, 3222, 3650
Zero-point energy: 3.302 eV
Entropy at 298.15 K (vibrations below 60 cm^-1 counted as 60): 416.7 J/(mol K)
Rotational constants (GHz): 8.101, 0.504, 0.476

Cc1cc(C(C)C)c(/N=C/c2nc[nH]n2)c(C(F)F)c1C(F)(F)F, C15H15F5N4

39
Cc1cc(C(C)C)c(/N=C/c2nc[nH]n2)c(C(F)F)c1C(F)(F)F C15H15F5N4
C 3.8028 -0.1127 -2.1196
C 2.4007 -0.1411 -1.5621
C 2.2688 -0.3606 -0.1892
C 1.0502 -0.4259 0.4632
C 0.9462 -0.6321 1.9563
C 2.0822 -1.4720 2.5291
C 0.8718 0.7194 2.6711
C -0.1185 -0.2632 -0.2981
N -1.3445 -0.3983 0.3790
C -2.0727 0.6269 0.5549
C -3.3420 0.5363 1.2703
N -3.8384 -0.5845 1.8683
C -4.9797 -0.1625 2.3610
N -5.1576 1.1419 2.0758
N -4.1110 1.6125 1.3757
C -0.0374 -0.0801 -1.6835
C -1.3121 -0.0348 -2.4939
F -2.1544 -1.0281 -2.1124
F -1.9730 1.1429 -2.2869
C 1.2247 0.0068 -2.3056
C 1.2586 0.2563 -3.7948
F 0.4718 1.2898 -4.1388
F 0.8175 -0.8099 -4.4881
F 2.4689 0.5402 -4.2692
H 3.9353 -0.8263 -2.9290
H 4.5014 -0.3685 -1.3264
H 4.0700 0.8695 -2.5023
H 3.1753 -0.4926 0.3855
H 0.0058 -1.1587 2.1322
H 1.8752 -1.7028 3.5734
H 2.1963 -2.4109 1.9887
H 3.0336 -0.9398 2.4983
H 1.7922 1.2825 2.5092
H 0.7444 0.5754 3.7441
H 0.0396 1.3204 2.3071
H -1.8130 1.6217 0.1920
H -5.6925 -0.7460 2.9168
H -5.9228 1.7487 2.3081
H -1.1638 -0.1398 -3.5602

Harmonic vibrations (cm^-1): 25, 34, 38, 43, 55, 60, 77, 103, 124, 145, 151, 168, 182, 190, 223, 245, 249, 261, 273, 274, 296, 305, 330, 342, 366, 385, 435, 454, 467, 494, 535, 555, 562, 565, 571, 598, 607, 634, 682, 705, 738, 751, 763, 798, 838, 876, 877, 888, 908, 937, 973, 979, 993, 1001, 1007, 1011, 1050, 1065, 1082, 1113, 1115, 1141, 1146, 1156, 1165, 1173, 1200, 1215, 1272, 1273, 1302, 1311, 1342, 1350, 1358, 1375, 1386, 1390, 1401, 1420, 1429, 1440, 1454, 1477, 1491, 1495, 1500, 1503, 1510, 1511, 1518, 1528, 1543, 1608, 1648, 1723, 3029, 3035, 3051, 3058, 3091, 3104, 3110, 3117, 3120, 3132, 3136, 3188, 3193, 3270, 3671
Zero-point energy: 7.974 eV
Entropy at 298.15 K (vibrations below 60 cm^-1 counted as 60): 656.2 J/(mol K)
Rotational constants (GHz): 0.361, 0.159, 0.120

OC[C@@H]1C[C@@H](S)CO1, C5H10O2S

18
OC[C@@H]1C[C@@H](S)CO1 C5H10O2S
O 1.2535 -1.4409 -1.5419
C -0.0779 -1.8040 -1.2363
C -0.6856 -0.8631 -0.2208
C -0.6438 0.6219 -0.6299
C 0.3047 1.2526 0.3920
S -0.1549 2.9695 0.7176
C 0.1501 0.3066 1.5720
O 0.1041 -0.9769 0.9713
H 1.7309 -1.4586 -0.7083
H -0.1263 -2.8263 -0.8516
H -0.6414 -1.7592 -2.1669
H -1.7103 -1.1783 -0.0022
H -0.2826 0.7520 -1.6468
H -1.6357 1.0674 -0.5503
H 1.3264 1.2156 0.0198
H 0.8849 3.2712 1.5035
H -0.7795 0.5248 2.1082
H 0.9835 0.3257 2.2707

Harmonic vibrations (cm^-1): 43, 119, 191, 205, 216, 256, 345, 371, 430, 479, 630, 704, 812, 826, 883, 907, 950, 979, 1013, 1049, 1087, 1098, 1131, 1149, 1193, 1227, 1253, 1285, 1311, 1328, 1348, 1370, 1387, 1408, 1432, 1492, 1505, 1522, 2702, 3014, 3019, 3034, 3063, 3093, 3108, 3120, 3133, 3819
Zero-point energy: 4.094 eV
Entropy at 298.15 K (vibrations below 60 cm^-1 counted as 60): 382.1 J/(mol K)
Rotational constants (GHz): 3.658, 0.975, 0.900